## Bonds broken and formed (calculated, gas phase, 298.15 K, bond dissociation enthalpies in kJ/mol, machine-learned potential, ±1.9 kJ/mol)

CSCCC[N+](=O)[O-] + S → O=[N+]([O-])CCCS + CS
Broken: C-S in CSCCC[N+](=O)[O-] 305, S-H in S 380
Formed: C-S in O=[N+]([O-])CCCS 316, S-H in CS 360
ΔH = 685 - 676 = 9 kJ/mol

BrC1C=CC1 + C → CC1C=CC1 + Br
Broken: C-Br in BrC1C=CC1 262, C-H in C 438
Formed: C-C in CC1C=CC1 338, Br-H in Br 365
ΔH = 700 - 703 = -3 kJ/mol

OCC(Br)CF + BrBr → FCBr + OCC(Br)Br
Broken: C-C in OCC(Br)CF 385, Br-Br in BrBr 192
Formed: C-Br in FCBr 292, C-Br in OCC(Br)Br 282
ΔH = 577 - 574 = 3 kJ/mol

CC1CC(CN)CO1 + ClCl → CC1CC(Cl)CO1 + NCCl
Broken: C-C in CC1CC(CN)CO1 338, Cl-Cl in ClCl 242
Formed: C-Cl in CC1CC(Cl)CO1 347, C-Cl in NCCl 343
ΔH = 580 - 690 = -110 kJ/mol

CP(C)CP + CCl → C + CP(C)C(P)Cl
Broken: H-C in CP(C)CP 388, C-Cl in CCl 350
Formed: H-C in C 438, C-Cl in CP(C)C(P)Cl 314
ΔH = 738 - 752 = -14 kJ/mol